Calculated bond strengths (gas phase, 298.15 K, ±0.6 kcal/mol)

CC(=O)NN1CCC(C(N)=O)CC1=O:

| bond | radicals formed | bond dissociation enthalpy (kcal/mol) |
| --- | --- | --- |
| C-C | methyl radical, [CH3] + NC(=O)C1CCN(N[C]=O)C(=O)C1 | 91.9 |
| C-N | acetyl radical, C[C]=O + [NH]N1CCC(C(N)=O)CC1=O | 78.0 |
| N-N | CC([NH])=O + NC(=O)C1CC[N]C(=O)C1 | 83.2 |
| C-C | CC(=O)NN1CC[CH]CC1=O + N[C]=O | 88.3 |
| C-N | CC(=O)NN1CCC([C]=O)CC1=O + amino radical, [NH2] | 101.3 |
| C-H | [CH2]C(=O)NN1CCC(C(N)=O)CC1=O + hydrogen atom, [H] | 98.9 |
| N-H | CC(=O)[N]N1CCC(C(N)=O)CC1=O + hydrogen atom, [H] | 94.2 |
| C-H | CC(=O)NN1[CH]CC(C(N)=O)CC1=O + hydrogen atom, [H] | 93.2 |
| C-H | CC(=O)NN1C[CH]C(C(N)=O)CC1=O + hydrogen atom, [H] | 99.2 |
| C-H | CC(=O)NN1CC[C](C(N)=O)CC1=O + hydrogen atom, [H] | 94.6 |
| N-H | CC(=O)NN1CCC(C([NH])=O)CC1=O + hydrogen atom, [H] | 114.1 |
| C-H | CC(=O)NN1CCC(C(N)=O)[CH]C1=O + hydrogen atom, [H] | 93.1 |

NC(=S)Nc1cccs1:

| bond | radicals formed | bond dissociation enthalpy (kcal/mol) |
| --- | --- | --- |
| C-N | amino radical, [NH2] + S=[C]Nc1cccs1 | 94.0 |
| C-N | N[C]=S + [NH]c1cccs1 | 70.8 |
| C-N | [NH]C(N)=S + [c]1cccs1 | 97.5 |
| N-H | [NH]C(=S)Nc1cccs1 + hydrogen atom, [H] | 97.7 |
| N-H | NC(=S)[N]c1cccs1 + hydrogen atom, [H] | 81.6 |
| C-H | NC(=S)Nc1[c]ccs1 + hydrogen atom, [H] | 116.5 |
| C-H | NC(=S)Nc1c[c]cs1 + hydrogen atom, [H] | 115.6 |
| C-H | NC(=S)Nc1cc[c]s1 + hydrogen atom, [H] | 116.8 |

FC(F)(F)c1cccc(CCC2CC2)c1:

| bond | radicals formed | bond dissociation enthalpy (kcal/mol) |
| --- | --- | --- |
| C-F | fluorine atom, [F] + F[C](F)c1cccc(CCC2CC2)c1 | 119.5 |
| C-C | F[C](F)F + [c]1cccc(CCC2CC2)c1 | 110.7 |
| C-C | FC(F)(F)c1c[c]ccc1 + [CH2]CC1CC1 | 104.1 |
| C-C | [CH2]c1cccc(C(F)(F)F)c1 + [CH2]C1CC1 | 75.3 |
| C-C | [CH2]Cc1cccc(C(F)(F)F)c1 + [CH]1CC1 | 99.3 |
| C-H | FC(F)(F)c1[c]ccc(CCC2CC2)c1 + hydrogen atom, [H] | 114.4 |
| C-H | FC(F)(F)c1c[c]cc(CCC2CC2)c1 + hydrogen atom, [H] | 113.1 |
| C-H | FC(F)(F)c1cc[c]c(CCC2CC2)c1 + hydrogen atom, [H] | 112.9 |
| C-H | FC(F)(F)c1cccc([CH]CC2CC2)c1 + hydrogen atom, [H] | 88.5 |
| C-H | FC(F)(F)c1cccc(C[CH]C2CC2)c1 + hydrogen atom, [H] | 97.6 |
| C-H | FC(F)(F)c1cccc(CC[C]2CC2)c1 + hydrogen atom, [H] | 106.2 |
| C-H | FC(F)(F)c1cccc(CCC2[CH]C2)c1 + hydrogen atom, [H] | 108.8 |
| C-H | FC(F)(F)c1[c]c(CCC2CC2)ccc1 + hydrogen atom, [H] | 114.0 |

O=Cc1ccc(Cc2ccccc2)cn1:

| bond | radicals formed | bond dissociation enthalpy (kcal/mol) |
| --- | --- | --- |
| C-C | formyl radical, [CH]=O + [c]1ccc(Cc2ccccc2)cn1 | 94.5 |
| C-C | O=Cc1cc[c]cn1 + benzyl radical, [CH2]c1ccccc1 | 92.1 |
| C-C | [CH2]c1ccc(C=O)nc1 + phenyl radical, [c]1ccccc1 | 89.9 |
| C-H | O=[C]c1ccc(Cc2ccccc2)cn1 + hydrogen atom, [H] | 93.3 |
| C-H | O=Cc1[c]cc(Cc2ccccc2)cn1 + hydrogen atom, [H] | 114.9 |
| C-H | O=Cc1c[c]c(Cc2ccccc2)cn1 + hydrogen atom, [H] | 112.6 |
| C-H | O=Cc1ccc([CH]c2ccccc2)cn1 + hydrogen atom, [H] | 82.4 |
| C-H | O=Cc1ccc(Cc2[c]cccc2)cn1 + hydrogen atom, [H] | 112.7 |
| C-H | O=Cc1ccc(Cc2c[c]ccc2)cn1 + hydrogen atom, [H] | 112.7 |
| C-H | O=Cc1ccc(Cc2cc[c]cc2)cn1 + hydrogen atom, [H] | 113.1 |
| C-H | O=Cc1ccc(Cc2ccccc2)[c]n1 + hydrogen atom, [H] | 107.5 |